Computed isomers (isolated molecules, 298.15 K):

C10H11N3O5 (±3 kJ/mol)

isomer,relative enthalpy (kJ/mol)
CC(=O)NN[C@H](C(=O)O)c1ccc([N+](=O)[O-])cc1,101.6
N[C@H](C(=O)O)C(=O)NCc1ccc([N+](=O)[O-])cc1,0.0

C12H11F3O2S (±3 kJ/mol)

isomer,relative enthalpy (kJ/mol)
CS(=O)(=O)[C@@H]1[C@H]2[C@H](c3ccc(C(F)(F)F)cc3)[C@H]21,249.3
CS(=O)(=O)CC=C=Cc1ccc(C(F)(F)F)cc1,180.8
FC(F)(F)c1ccc(COC(=S)C[C@H]2CO2)cc1,178.7
FC(F)(F)c1ccc(CC(=S)OC[C@H]2CO2)cc1,177.3
C=C(/C=C/S(C)(=O)=O)c1ccc(C(F)(F)F)cc1,137.2
CS(=O)(=O)/C=C/C=C/c1ccc(C(F)(F)F)cc1,128.0
CS[C@H](O)/C=C/C(=O)c1ccc(C(F)(F)F)cc1,83.6
C=C[C@H](OC(=O)CS)c1ccc(C(F)(F)F)cc1,57.3
CC(=O)COC(=S)Cc1ccc(C(F)(F)F)cc1,56.0
CSCOC(=O)/C=C/c1ccc(C(F)(F)F)cc1,44.0
CSCC(=O)C(=O)Cc1ccc(C(F)(F)F)cc1,40.1
CC(=O)CSC(=O)Cc1ccc(C(F)(F)F)cc1,0.0

C5H9NO3 (±0.8 kJ/mol)

isomer,relative enthalpy (kJ/mol)
CO/C=N\C(=O)COC,20.5
CO/C=N/C(=O)COC,0.0

C12H13NO3 (±1.1 kJ/mol)

isomer,relative enthalpy (kJ/mol)
CC(=O)[C@H](O)[C@H](O)Cc1ccc(C#N)cc1,7.2
CC(=O)[C@H](O)[C@@H](O)Cc1ccc(C#N)cc1,0.0

C11H11NS (±1 kJ/mol)

isomer,relative enthalpy (kJ/mol)
N#CC/C(=C\c1cccs1)C1CC1,0.5
N#CC/C(=C/c1cccs1)C1CC1,0.0

C6H12N2 (±1.5 kJ/mol)

isomer,relative enthalpy (kJ/mol)
C=C[C@H]1CCN(N)C1,86.2
C1CN[C@H]2CN[C@H]2C1,30.4
C=CN1CC[C@H](N)C1,0.0

C8H10O6 (±1 kJ/mol)

isomer,relative enthalpy (kJ/mol)
CC(=O)OC(=O)/C=C/[C@H](O)CC(=O)O,0.6
CC(=O)OC(=O)/C=C\[C@H](O)CC(=O)O,0.0

C15H15Cl (±3 kJ/mol)

isomer,relative enthalpy (kJ/mol)
Clc1ccc(/C=C/C=C/C=C\C2CC2)cc1,222.4
ClC(Cc1ccccc1)Cc1ccccc1,0.0